# Calculated effects of one substituent (isolated molecules, 298.15 K, from a machine-learned potential, ±0.5 kcal/mol)

## Addition of methanol to the carbonyl group with CO

substituent,molecule,product,reaction enthalpy (kcal/mol)
2-thienyl,Cc1ccc(CC(=O)c2cccs2)cc1,COC(O)(Cc1ccc(C)cc1)c1cccs1,-7.6
cyanomethyl,Cc1ccc(CC(=O)CC#N)cc1,COC(O)(CC#N)Cc1ccc(C)cc1,-11.6
2-furyl,Cc1ccc(CC(=O)c2ccco2)cc1,COC(O)(Cc1ccc(C)cc1)c1ccco1,-7.9
H,Cc1ccc(CC=O)cc1,COC(O)Cc1ccc(C)cc1,-13.4
cyclobutyl,Cc1ccc(CC(=O)C2CCC2)cc1,COC(O)(Cc1ccc(C)cc1)C1CCC1,-9.4
4-fluorophenyl,Cc1ccc(CC(=O)c2ccc(F)cc2)cc1,COC(O)(Cc1ccc(C)cc1)c1ccc(F)cc1,-9.1
vinyl,C=CC(=O)Cc1ccc(C)cc1,C=CC(O)(Cc1ccc(C)cc1)OC,-9.2
methyl,CC(=O)Cc1ccc(C)cc1,COC(C)(O)Cc1ccc(C)cc1,-10.2
hydroxymethyl,Cc1ccc(CC(=O)CO)cc1,COC(O)(CO)Cc1ccc(C)cc1,-9.3

## Bond dissociation enthalpy

substituent,molecule,product,bond dissociation enthalpy (kcal/mol)
hydroxy,OCC(O)CC1CCC1,O[CH]CO + [CH2]C1CCC1,85.1
methylthio,CSC(CO)CC1CCC1,CS[CH]CO + [CH2]C1CCC1,82.5
methoxy,COC(CO)CC1CCC1,CO[CH]CO + [CH2]C1CCC1,85.3
cyclobutyl,OCC(CC1CCC1)C1CCC1,OC[CH]C1CCC1 + [CH2]C1CCC1,86.9
cyanomethyl,N#CCC(CO)CC1CCC1,N#CC[CH]CO + [CH2]C1CCC1,89.8
H,OCCCC1CCC1,[CH2]CO + [CH2]C1CCC1,88.4
hydroxymethyl,OCC(CO)CC1CCC1,OC[CH]CO + [CH2]C1CCC1,88.6

substituent,molecule,product,bond dissociation enthalpy (kcal/mol)
acetamido,CC(=O)NCC(N)CCl,[CH2]NC(C)=O + N[CH]CCl,75.8
chloro,NC(CCl)CCl,N[CH]CCl + [CH2]Cl,79.6
tert-butyl,CC(C)(C)CC(N)CCl,[CH2]C(C)(C)C + N[CH]CCl,78.7
cyano,N#CCC(N)CCl,[CH2]C#N + N[CH]CCl,74.2
acetoxy,CC(=O)OCC(N)CCl,[CH2]OC(C)=O + N[CH]CCl,80.2
H,CC(N)CCl,[CH3] + N[CH]CCl,81.1
methoxycarbonyl,COC(=O)CC(N)CCl,[CH2]C(=O)OC + N[CH]CCl,77.9
fluoro,NC(CF)CCl,N[CH]CCl + [CH2]F,82.3
hydroxymethyl,NC(CCl)CCO,N[CH]CCl + [CH2]CO,83.2
carbamoyl,NC(=O)CC(N)CCl,[CH2]C(N)=O + N[CH]CCl,79.1
methylsulfonyl,CS(=O)(=O)CC(N)CCl,[CH2]S(C)(=O)=O + N[CH]CCl,83.5
benzyl,NC(CCl)CCc1ccccc1,N[CH]CCl + [CH2]Cc1ccccc1,81.3
nitro,NC(CCl)C[N+](=O)[O-],N[CH]CCl + [CH2][N+](=O)[O-],80.6
vinyl,C=CCC(N)CCl,[CH2]C=C + N[CH]CCl,66.6
carboxy,NC(CCl)CC(=O)O,N[CH]CCl + [CH2]C(=O)O,77.7
methyl,CCC(N)CCl,[CH2]C + N[CH]CCl,79.8
acetyl,CC(=O)CC(N)CCl,[CH2]C(C)=O + N[CH]CCl,76.0
cyclopropyl,NC(CCl)CC1CC1,N[CH]CCl + [CH2]C1CC1,78.1
bromo,NC(CCl)CBr,N[CH]CCl + [CH2]Br,80.9
trifluoromethyl,NC(CCl)CC(F)(F)F,N[CH]CCl + [CH2]C(F)(F)F,82.5